## Electron affinities of radicals, calculated (gas phase, 298.15 K, from a machine-learned potential, ±0.02 eV)

radical	anion	electron affinity (eV)
CSC1C[C](S)C(=O)O1	CSC1C[C-](S)C(=O)O1	1.958
N#C[CH]C=CCl	N#C[CH-]C=CCl	2.074
CSC1CC([S])C(=O)O1	CSC1CC([S-])C(=O)O1	2.775